**Computed bonds broken and formed (isolated molecules, 298.15 K, bond dissociation enthalpies in kJ/mol, ±2 kJ/mol)**

N#CCOC(=O)CC(=O)O + Br → O=C(O)CC(=O)OBr + CC#N: ΔH 105 kJ/mol
  broken: O-C in N#CCOC(=O)CC(=O)O 326, Br-H in Br 365
  formed: O-Br in O=C(O)CC(=O)OBr 183, C-H in CC#N 403